Geometry, calculated (gas phase, Å, at the energy minimum)

**C#CCCC(=O)[C@@H](O)P(C)C, C8H13O2P**

Rotational constants (GHz): 1.411, 0.669, 0.558

24
C8H13O2P
C -1.9560 -0.6411 -0.2595
H -2.5900 -1.5089 -0.4394
H -0.9887 2.1764 0.9967
C -1.6696 -1.2916 2.4521
H -2.5671 0.1763 0.1219
C 0.7627 1.1184 0.1018
C 0.0262 0.6032 1.3129
H 3.3332 0.2414 -2.0212
H -2.2901 -0.4126 2.6170
C 0.5738 -0.8216 -3.2426
H -1.5014 -0.3501 -1.2059
C 2.3229 0.5865 -1.8041
O -0.9545 1.5227 1.7109
H 2.8430 0.9065 0.2665
H 2.0093 -0.6150 -0.0199
H -0.1223 -1.3870 -3.8106
C 2.0428 0.4347 -0.3108
P -0.6523 -1.1154 0.9376
C 1.3704 -0.1742 -2.6115
H 2.2649 1.6395 -2.0765
H -1.0219 -1.4465 3.3142
H 0.7494 0.4532 2.1234
O 0.3167 2.0777 -0.4958
H -2.3016 -2.1725 2.3430

**C#CCCC(=O)[C@@H](O)c1ccco1, C10H10O3**

Rotational constants (GHz): 1.148, 0.498, 0.374

23
C10H10O3
C -3.2340 -1.2901 -0.2337
H 2.8432 -0.9194 -0.3001
H 0.5895 -0.5457 0.7446
C 3.1406 -0.5026 1.7338
O -1.8889 0.1994 0.7443
C -0.6894 1.2717 -1.0802
C -2.4935 -0.6039 -1.2521
H 1.0192 1.0941 1.1218
O 1.4277 0.6562 -1.9389
H -2.5511 -0.7300 -2.3175
C 0.7352 0.7182 -0.9461
C 3.4933 -0.8243 2.8402
H -3.9715 -2.0609 -0.3677
O -0.9375 1.6009 -2.4140
H 3.8173 -1.1117 3.8094
C 2.6858 -0.1036 0.4045
C -1.6997 0.2801 -0.6019
H -3.0963 -0.9513 1.9708
H -0.7497 2.1606 -0.4393
C -2.8289 -0.7680 0.9472
H 3.2880 0.7308 0.0454
H -0.1112 1.4124 -2.8825
C 1.2120 0.2872 0.4119

**C=C(C)[C@@H](O)C(=O)C[C@@H]1CO1, C8H12O3**

Rotational constants (GHz): 1.589, 0.806, 0.660

23
C8H12O3
H 1.8669 -2.9308 -2.3289
O -0.8737 2.7540 0.5225
C -0.4941 -0.4999 -1.3829
C -1.0463 1.3746 0.3427
H -1.2283 -0.5124 -2.1931
H 1.5668 0.4327 1.0377
H 1.2007 0.2491 2.7547
C -1.3208 -0.2252 2.2029
H -0.3200 3.0482 -0.2146
H -2.1117 1.1410 0.2225
H -0.9555 -0.8011 3.0418
C -0.3504 0.9378 -0.9408
H -0.8738 -1.1118 -0.5664
H 1.1412 1.8497 1.9970
O 0.2849 1.7457 -1.5840
H -2.3654 -0.3298 1.9415
H 1.2681 -0.5123 -2.7014
C 0.9318 0.7909 1.8511
C 1.1707 -2.4443 -1.6588
C 0.8145 -1.0457 -1.8755
C -0.5153 0.5916 1.5233
O 1.7385 -1.4110 -0.8473
H 0.4712 -3.0910 -1.1440

**C=C(C)[C@@H](O)C(=O)C[C@H]1CO1, C8H12O3**

Rotational constants (GHz): 1.592, 0.800, 0.655

23
C8H12O3
O 0.2016 -2.5044 -0.1982
C 2.1968 -0.0525 1.7286
O -1.6686 0.8724 -1.6800
C 1.1463 1.8641 0.5229
C 0.0077 -1.3069 -0.1672
H 0.7354 0.2535 -1.3965
H 1.3778 2.5325 1.3411
C 1.1261 -0.3508 -0.5709
H -1.1997 0.1634 0.8204
H 1.6105 -0.8675 2.1604
H -1.8923 -1.4808 0.7493
O 2.2435 -1.0899 -0.9890
H -3.7931 0.8734 -1.7542
H -2.3000 -1.1440 -1.7372
H 0.6357 2.2758 -0.3373
H 1.9952 -2.0199 -0.8941
C -2.0900 -0.3368 -1.0439
H 2.3934 0.6814 2.5066
H -3.0517 1.4328 -0.1667
C -2.9604 0.8355 -1.0651
H 3.1403 -0.4823 1.3965
C -1.3340 -0.7229 0.2015
C 1.4795 0.5739 0.5732

**C=C(C)[C@@H](O)C(=O)CCC, C8H14O2**

Rotational constants (GHz): 1.789, 0.916, 0.790

24
C8H14O2
O -1.8745 0.3742 -0.8711
H 1.7792 -0.3836 -2.0852
H 0.9631 -0.4240 -3.6461
C 1.0641 -0.0075 2.5585
H 1.7274 2.2265 1.3584
H -1.0631 -1.4177 -2.5675
H 0.3584 0.6267 -2.3721
H 2.0587 0.3333 2.8116
H -0.8323 -2.3000 -0.2081
C -0.3067 -1.4082 -0.5647
H -2.4628 1.3380 0.7395
C 0.8037 -0.3471 -2.5719
H -1.2969 -0.7230 1.9476
H 0.7080 1.8552 -0.0384
C -0.0952 -1.4687 -2.0698
O -2.0573 1.1530 1.5989
C 0.2960 0.6721 1.7064
C -1.0859 0.1717 1.3512
H 0.0352 2.7518 1.3114
H 0.3456 -2.4343 -2.3196
H 0.6433 -1.3842 -0.0272
C 0.7224 1.9486 1.0499
C -1.1422 -0.2372 -0.1212
H 0.7120 -0.9156 3.0295

**C=C(C)[C@@H](O)C(=O)CCO, C7H12O3**

Rotational constants (GHz): 2.026, 0.833, 0.737

22
C7H12O3
O 1.3813 0.1457 1.5166
H -0.3084 -1.3761 3.0615
H -0.5284 2.1824 -2.2851
H -0.5127 -1.5071 -2.6477
H -1.2535 0.0805 -3.2392
C -0.5749 -0.4300 -2.5701
H -0.9286 -1.7803 0.6414
C 1.0914 -0.4883 -0.7471
O 2.4084 -0.0223 -0.8689
H 1.1434 2.1387 -1.6980
O -0.9962 0.5781 3.0521
H -0.1864 2.0357 -0.5571
H -1.4750 -0.1241 0.5268
C -0.7713 -0.7777 1.0480
H 2.6770 0.2509 0.0194
C 0.1647 0.2441 -1.6893
H -2.0267 -1.1250 2.7502
C 0.6204 -0.3314 0.6957
C 0.1419 1.7354 -1.5554
C -1.0308 -0.7397 2.5437
H 1.0477 -1.5598 -0.9769
H -0.0833 0.8702 2.9795